Acidities (calculated, isolated molecules, 298.15 K, ±0.5 kcal/mol)

CCC1CC(C(C)=O)CCC1=O

{"ion_formed": "[CH2-]C(=O)C1CCC(=O)C(CC)C1", "atom": "C", "deprotonation_enthalpy_kcal_per_mol": 357.9}
{"ion_formed": "CCC1C[C-](C(C)=O)CCC1=O", "atom": "C", "deprotonation_enthalpy_kcal_per_mol": 358.8}
{"ion_formed": "CC[C-]1CC(C(C)=O)CCC1=O", "atom": "C", "deprotonation_enthalpy_kcal_per_mol": 360.8}
{"ion_formed": "CCC1CC(C(C)=O)C[CH-]C1=O", "atom": "C", "deprotonation_enthalpy_kcal_per_mol": 361.7}

C=CCOC(=O)CNC(C)=O

{"ion_formed": "C=CCOC(=O)C[N-]C(C)=O", "atom": "N", "deprotonation_enthalpy_kcal_per_mol": 354.4}
{"ion_formed": "C=CCOC(=O)[CH-]NC(C)=O", "atom": "C", "deprotonation_enthalpy_kcal_per_mol": 358.2}
{"ion_formed": "C=CCOC(=O)CNC([CH2-])=O", "atom": "C", "deprotonation_enthalpy_kcal_per_mol": 370.5}

O=C1C=CC=CC1Cc1ccccc1

{"ion_formed": "O=c1cccc[c-]1Cc1ccccc1", "atom": "C", "deprotonation_enthalpy_kcal_per_mol": 324.4}

C#CC=CCl

{"ion_formed": "[C-]#CC=CCl", "atom": "C", "deprotonation_enthalpy_kcal_per_mol": 367.9}

C#Cc1cn[nH]n1

{"ion_formed": "C#Cc1cn[n-]n1", "atom": "N", "deprotonation_enthalpy_kcal_per_mol": 336.7}
{"ion_formed": "[C-]#Cc1cn[nH]n1", "atom": "C", "deprotonation_enthalpy_kcal_per_mol": 368.2}

NC(=O)c1cccc2cc[nH]c12

{"ion_formed": "NC(=O)c1cccc2cc[n-]c12", "atom": "N", "deprotonation_enthalpy_kcal_per_mol": 338.6}
{"ion_formed": "[NH-]C(=O)c1cccc2cc[nH]c12", "atom": "N", "deprotonation_enthalpy_kcal_per_mol": 348.2}

NC(=O)CC(=O)C1CO1

{"ion_formed": "NC(=O)[CH-]C(=O)C1CO1", "atom": "C", "deprotonation_enthalpy_kcal_per_mol": 336.4}
{"ion_formed": "[NH-]C(=O)CC(=O)C1CO1", "atom": "N", "deprotonation_enthalpy_kcal_per_mol": 352.0}
{"ion_formed": "NC(=O)CC(=O)[C-]1CO1", "atom": "C", "deprotonation_enthalpy_kcal_per_mol": 363.1}

C=Cc1ccc(S)c(C#N)c1

{"ion_formed": "C=Cc1ccc([S-])c(C#N)c1", "atom": "S", "deprotonation_enthalpy_kcal_per_mol": 326.5}

O=C1OCCC1C(F)(F)F

{"ion_formed": "O=C1OCC[C-]1C(F)(F)F", "atom": "C", "deprotonation_enthalpy_kcal_per_mol": 349.1}